Electron affinities of radicals (calculated, gas phase, 298.15 K, from a machine-learned potential, ±2 kJ/mol)

radical: anion; electron affinity (kJ/mol)
CCCS[CH]S(C)(=O)=O: CCCS[CH-]S(C)(=O)=O; 220.0
[CH2]S(=O)(=O)CSCCC: [CH2-]S(=O)(=O)CSCCC; 234.1